## Calculated conformers (isolated molecules, atoms numbered as in the SMILES, hydrogens last, machine-learned potential, ±0.004 eV)

### CC(C)c1cccc2cc(C=O)[nH]c12

conformer: shape | energy above the lowest (eV)
- 1: C1-C2-C4-C5 -117°; C9-C10-C11-O12 -180° | 0.000
- 2: C1-C2-C4-C5 62°; C9-C10-C11-O12 -180° | 0.005
- 3: C1-C2-C4-C5 -116°; C9-C10-C11-O12 0° | 0.187
- 4: C1-C2-C4-C5 62°; C9-C10-C11-O12 0° | 0.192

### CC(C)c1cccc2cc(S(C)(=O)=O)[nH]c12

- 1: C1-C2-C4-C5 118°; C9-C10-S11-C12 -84° | 0.000
- 2: C1-C2-C4-C5 -46°; C9-C10-S11-C12 -85° | 0.004
- 3: C1-C2-C4-C5 -72°; C9-C10-S11-C12 -85° | 0.005